Computed bond dissociation enthalpy by substituent (gas phase, 298.15 K, machine-learned potential, ±0.5 kcal/mol)

substituent: molecule; product; bond dissociation enthalpy (kcal/mol)
- methyl: C=CCOC(C)C=C; [CH]=CC(C)OCC=C + [H]; 111.1
- benzyl: C=CCOC(C=C)Cc1ccccc1; [CH]=CC(Cc1ccccc1)OCC=C + [H]; 111.1
- vinyl: C=CCOC(C=C)C=C; [CH]=CC(C=C)OCC=C + [H]; 111.3
- fluoromethyl: C=CCOC(C=C)CF; [CH]=CC(CF)OCC=C + [H]; 111.3
- 4-methylphenyl: C=CCOC(C=C)c1ccc(C)cc1; [CH]=CC(OCC=C)c1ccc(C)cc1 + [H]; 111.6
- hydroxy: C=CCOC(O)C=C; [CH]=CC(O)OCC=C + [H]; 111.7
- 4-fluorophenyl: C=CCOC(C=C)c1ccc(F)cc1; [CH]=CC(OCC=C)c1ccc(F)cc1 + [H]; 111.7
- phenyl: C=CCOC(C=C)c1ccccc1; [CH]=CC(OCC=C)c1ccccc1 + [H]; 111.8
- formyl: C=CCOC(C=C)C=O; [CH]=CC(C=O)OCC=C + [H]; 112.0
- carbamoyl: C=CCOC(C=C)C(N)=O; [CH]=CC(OCC=C)C(N)=O + [H]; 112.0
- methoxycarbonyl: C=CCOC(C=C)C(=O)OC; [CH]=CC(OCC=C)C(=O)OC + [H]; 112.1
- mercapto: C=CCOC(S)C=C; [CH]=CC(S)OCC=C + [H]; 112.6